## Computed conformers (isolated molecules, atoms numbered as in the SMILES, hydrogens last, ±0.1 kcal/mol)

### CC(=O)NC(=O)CCC(=O)c1ccc(Cl)cc1

conformer  shape                                                                                                                 relative energy (kcal/mol)
1          C1-C2-N4-C5 -2°; C2-N4-C5-O6 0°; N4-C5-C7-C8 154°; C5-C7-C8-C9 -67°; C7-C8-C9-O10 -3°                                 0.00
2          C1-C2-N4-C5 -3°; C2-N4-C5-O6 0°; N4-C5-C7-C8 81°; C5-C7-C8-C9 -83°; C7-C8-C9-O10 0°; hydrogen bond N4-H···O10 2.06 Å  0.30
3          C1-C2-N4-C5 180°; C2-N4-C5-O6 174°; N4-C5-C7-C8 -169°; C5-C7-C8-C9 69°; C7-C8-C9-O10 6°                               0.57
4          C1-C2-N4-C5 0°; C2-N4-C5-O6 -2°; N4-C5-C7-C8 176°; C5-C7-C8-C9 176°; C7-C8-C9-O10 -1°                                 0.97
5          C1-C2-N4-C5 0°; C2-N4-C5-O6 0°; N4-C5-C7-C8 173°; C5-C7-C8-C9 -66°; C7-C8-C9-O10 -38°                                 1.12

### CC(=O)NC(=O)CCC(=O)c1cccs1

conformer  shape                                                                                                                  relative energy (kcal/mol)
1          C1-C2-N4-C5 1°; C2-N4-C5-O6 0°; N4-C5-C7-C8 -154°; C5-C7-C8-C9 67°; C7-C8-C9-O10 5°                                    0.00
2          C1-C2-N4-C5 -4°; C2-N4-C5-O6 0°; N4-C5-C7-C8 83°; C5-C7-C8-C9 -81°; C7-C8-C9-O10 -4°; hydrogen bond N4-H···O10 2.08 Å  0.08
3          C1-C2-N4-C5 176°; C2-N4-C5-O6 175°; N4-C5-C7-C8 -168°; C5-C7-C8-C9 68°; C7-C8-C9-O10 10°                               0.61
4          C1-C2-N4-C5 -1°; C2-N4-C5-O6 1°; N4-C5-C7-C8 174°; C5-C7-C8-C9 179°; C7-C8-C9-O10 -2°                                  0.92

### CC(=O)NC(=O)CCC(=O)c1ccncc1

conformer  shape                                                                                                                  relative energy (kcal/mol)
1          C1-C2-N4-C5 1°; C2-N4-C5-O6 -2°; N4-C5-C7-C8 -154°; C5-C7-C8-C9 66°; C7-C8-C9-O10 4°                                   0.00
2          C1-C2-N4-C5 179°; C2-N4-C5-O6 175°; N4-C5-C7-C8 -171°; C5-C7-C8-C9 69°; C7-C8-C9-O10 8°                                0.36
3          C1-C2-N4-C5 -5°; C2-N4-C5-O6 0°; N4-C5-C7-C8 86°; C5-C7-C8-C9 -81°; C7-C8-C9-O10 -3°; hydrogen bond N4-H···O10 2.11 Å  0.53
4          C1-C2-N4-C5 0°; C2-N4-C5-O6 0°; N4-C5-C7-C8 176°; C5-C7-C8-C9 -67°; C7-C8-C9-O10 -36°                                  0.90
5          C1-C2-N4-C5 0°; C2-N4-C5-O6 0°; N4-C5-C7-C8 174°; C5-C7-C8-C9 179°; C7-C8-C9-O10 -1°                                   0.95

### CC(=O)OC(=O)CCC(=O)B(O)O

conformer  shape                                                                                                                      relative energy (kcal/mol)
1          C1-C2-O4-C5 -178°; C2-O4-C5-O6 -117°; O4-C5-C7-C8 29°; C5-C7-C8-C9 58°; C7-C8-C9-O10 1°; hydrogen bond O12-H···O10 2.30 Å  0.00
2          C1-C2-O4-C5 -29°; C2-O4-C5-O6 -21°; O4-C5-C7-C8 -51°; C5-C7-C8-C9 77°; C7-C8-C9-O10 66°; hydrogen bond O12-H···O10 2.29 Å  0.72
3          C1-C2-O4-C5 -75°; C2-O4-C5-O6 0°; O4-C5-C7-C8 81°; C5-C7-C8-C9 -69°; C7-C8-C9-O10 -101°                                    5.79
4          C1-C2-O4-C5 44°; C2-O4-C5-O6 18°; O4-C5-C7-C8 78°; C5-C7-C8-C9 -50°; C7-C8-C9-O10 126°                                     6.36